Computed geometry (isolated molecules, Å, at the energy minimum):

O=S(=O)(c1cncnn1)[C@]1([C@@H](O)c2ncc[nH]2)CCCSCC1, C13H17N5O3S2:

Rotational constants (GHz): 0.382, 0.207, 0.181

40
O=S(=O)(c1cncnn1)[C@]1([C@@H](O)c2ncc[nH]2)CCCSCC1
H -1.809 1.525 1.416
H 2.915 1.335 1.620
H -1.569 0.520 -5.102
O -0.736 2.713 0.388
H 0.579 1.935 2.362
C -1.161 0.771 -4.134
S 0.267 1.841 -0.163
H 2.287 -0.148 0.109
H -0.859 -1.059 1.837
H 3.489 -0.665 3.602
H -4.488 -1.286 -1.704
N 0.165 0.688 -3.987
H 3.773 -0.789 1.883
C 0.360 0.357 0.880
C 0.900 0.900 2.237
C -1.759 -0.813 -0.061
H -2.234 -2.543 -2.667
C -0.304 1.356 -1.786
S 1.833 -1.958 2.608
H 0.524 -2.559 0.734
H -3.642 -0.026 0.371
N -1.271 -1.601 -0.999
C 0.607 0.999 -2.779
H 0.956 -0.817 -0.831
H 1.672 0.984 -2.592
C -3.477 -1.301 -1.343
C 1.448 -1.992 0.840
N -1.606 1.447 -2.005
H 2.626 1.417 3.336
C -2.343 -1.908 -1.807
N -3.087 -0.615 -0.224
H 2.229 -2.542 0.316
C 3.006 -0.585 2.630
H 0.398 0.338 3.021
N -2.055 1.147 -3.219
C 1.310 -0.624 0.182
C -1.047 -0.241 1.136
O 1.603 2.321 -0.367
O -1.909 0.649 1.816
C 2.409 0.831 2.442

C=CC[C@H](C=C)S/C=C\c1ccc(C#N)cc1, C15H15NS:

Rotational constants (GHz): 0.873, 0.172, 0.159

32
C=CC[C@H](C=C)S/C=C\c1ccc(C#N)cc1
C -0.580 -2.378 1.153
C -2.955 -3.112 0.753
C 1.474 3.509 0.771
C 2.527 5.497 -0.199
H -2.055 -0.660 -0.238
C -0.168 -3.012 -0.176
H -0.726 -2.534 -0.985
C 0.772 4.284 -1.408
C -1.207 1.214 -0.599
C 1.586 4.419 -0.281
H 0.855 4.995 -2.217
H -2.742 -3.472 -0.244
H 1.708 -1.917 -0.566
H 1.729 -4.978 -0.410
H -3.971 -3.208 1.105
H -0.463 -4.064 -0.156
H -1.976 1.386 -1.343
S -0.169 -0.593 1.237
C -2.014 -2.580 1.533
C 0.566 2.465 0.692
H 3.164 -3.857 -0.723
C -1.252 0.020 0.020
C -0.133 3.240 -1.476
H 2.092 3.629 1.648
C -0.245 2.301 -0.439
H -2.278 -2.228 2.524
H 0.475 1.793 1.531
H -0.763 3.137 -2.349
H 0.055 -2.781 1.946
C 1.300 -2.914 -0.445
N 3.288 6.369 -0.132
C 2.107 -3.971 -0.529

O=C(O)c1ccc(CF)o1, C6H5FO3:

Rotational constants (GHz): 4.096, 0.696, 0.597

15
O=C(O)c1ccc(CF)o1
C -0.915 -0.719 -0.282
H 3.263 2.430 0.557
C 1.974 1.320 -0.198
H -1.135 -2.384 -1.598
C 0.765 0.584 0.159
H -1.802 -0.747 1.700
H -2.127 -0.974 -2.021
H 0.330 0.909 2.260
C -1.729 -1.564 -1.196
O 2.473 1.974 0.871
O 0.167 -0.129 -0.835
C -1.030 -0.407 1.035
O 2.475 1.350 -1.291
F -2.784 -2.093 -0.485
C 0.074 0.449 1.324

N#C[C@H](N)C[N+](=O)[O-], C3H5N3O2:

Rotational constants (GHz): 4.709, 1.146, 1.102

13
N#C[C@H](N)C[N+](=O)[O-]
N -1.764 -0.624 0.087
H 0.041 -1.597 -0.290
N 2.630 0.612 -1.487
H -0.189 1.441 -0.314
O -2.146 -1.646 0.627
H -0.603 -0.623 -1.641
O -2.389 0.421 0.008
N 0.599 0.457 1.328
H 0.942 1.332 1.698
C 0.389 0.544 -0.103
C -0.422 -0.656 -0.570
C 1.634 0.599 -0.898
H 1.277 -0.259 1.554